Conformers of CC(=O)N[C@H]1N[C@H]2S[C@H](C(C)(C)C)[C@@](Br)(C#N)C[C@H]2S1, calculated (isolated molecules, atoms numbered as in the SMILES, hydrogens last, ±0.4 kJ/mol)

| conformer | shape | energy above the lowest (kJ/mol) |
| --- | --- | --- |
| 1 | C1-C2-N4-C5 176°; C2-N4-C5-N6 150°; S8-C9-C10-C11 -168°; N6 on C7 axial; C10 on C9 equatorial; Br15 on C14 axial; C16 on C14 equatorial; S20 on C19 equatorial | 0.0 |
| 2 | C1-C2-N4-C5 -171°; C2-N4-C5-N6 -51°; S8-C9-C10-C11 74°; N6 on C7 axial; C10 on C9 equatorial; Br15 on C14 axial; C16 on C14 equatorial; S20 on C19 equatorial; hydrogen bond N6-H···O3 2.04 Å | 0.4 |
| 3 | C1-C2-N4-C5 -173°; C2-N4-C5-N6 63°; S8-C9-C10-C11 180° | 5.6 |
| 4 | C1-C2-N4-C5 174°; C2-N4-C5-N6 107°; S8-C9-C10-C11 -44°; N6 on C7 axial; C10 on C9 equatorial; Br15 on C14 axial; C16 on C14 equatorial; S20 on C19 equatorial | 11.3 |